Enthalpies of isomers, computed (isolated molecules, 298.15 K)

C6H8FNO (±0.008 eV)

isomer,enthalpy above the lowest of these (eV)
CC#C/C(CCF)=N/O,0.034
CC#C/C(CCF)=N\O,0.000

C10H14O2 (±0.02 eV)

isomer,enthalpy above the lowest of these (eV)
C=C/C=C(\COC)C(=O)C(=C)C,1.430
C#C[C@H]1C[C@@H](C(C)(C)C)OC1=O,0.482
C=C[C@H]1COC(=O)[C@@H]1C1CCC1,0.332
OC[C@H]1CC[C@@H](c2ccco2)C1,0.000

C8H8O5 (±0.02 eV)

isomer,enthalpy above the lowest of these (eV)
CC(=O)Oc1cocc1OC(C)=O,0.167
COC(=O)c1cocc1C(=O)OC,0.052
CC(=O)Oc1ccc(OC(C)=O)o1,0.000

C8H15F2P (±0.009 eV)

isomer,enthalpy above the lowest of these (eV)
CP(C)[C@H]1CC[C@H](C(F)F)C1,0.001
CP(C)[C@H]1CC[C@@H](C(F)F)C1,0.000